Geometry and vibrations (calculated, gas phase, Å, at the energy minimum)

C#CC[Si@@](CC)(c1c(C)ccnc1NN)[C@@H](C=C)CO, C15H23N3OSi

43
C#CC[Si@@](CC)(c1c(C)ccnc1NN)[C@@H](C=C)CO
Si -0.589 0.127 -0.065
H 0.531 3.706 1.254
H -3.192 -2.113 -1.747
H -1.322 -3.154 0.638
H -2.567 -1.263 0.516
H -1.473 -2.424 -1.513
H -2.017 2.916 -0.281
H -0.940 0.443 2.287
H 1.629 -4.293 0.958
C 1.158 2.928 1.663
O -1.659 3.244 0.550
C -2.602 2.213 -2.513
C 0.848 -1.094 0.096
H -3.509 2.617 -2.889
H 4.388 0.129 -0.684
H 0.366 2.046 -1.354
H 0.197 0.626 -2.362
H -2.749 1.752 1.490
C -2.223 -1.637 -1.599
C -1.772 2.240 1.545
H 1.387 0.938 2.243
H -0.336 -3.663 2.003
C -0.670 1.176 1.513
H -1.718 2.766 2.499
C -0.305 1.223 -1.599
N 3.138 -1.685 -0.517
H -1.997 -1.069 -2.501
C -0.564 -2.824 1.348
H 2.067 1.204 -0.186
C 2.909 -2.923 -0.069
C 0.690 -2.374 0.646
H -2.958 0.079 -0.527
C -2.231 -0.723 -0.369
H 2.174 3.179 1.933
C 2.152 -0.799 -0.398
C -1.548 1.764 -2.127
H 3.721 -3.628 -0.196
H 3.895 0.676 -2.118
N 3.790 0.824 -1.122
N 2.452 0.498 -0.796
H -0.996 -2.031 1.955
C 1.739 -3.297 0.553
C 0.704 1.683 1.843

Harmonic vibrations (cm^-1): 32, 44, 51, 73, 84, 93, 99, 116, 130, 148, 158, 165, 182, 188, 192, 199, 204, 214, 221, 250, 262, 275, 290, 304, 345, 352, 364, 384, 421, 462, 490, 503, 508, 540, 577, 588, 614, 626, 654, 662, 673, 706, 718, 747, 758, 774, 798, 823, 827, 857, 936, 952, 955, 964, 981, 984, 985, 1004, 1032, 1040, 1042, 1044, 1058, 1063, 1076, 1137, 1148, 1157, 1180, 1201, 1211, 1261, 1268, 1268, 1273, 1283, 1313, 1338, 1341, 1364, 1399, 1403, 1412, 1419, 1420, 1426, 1456, 1458, 1482, 1496, 1503, 1506, 1510, 1516, 1526, 1599, 1621, 1670, 1711, 2156, 2978, 3015, 3031, 3038, 3046, 3054, 3076, 3092, 3104, 3106, 3111, 3119, 3128, 3129, 3153, 3170, 3196, 3249, 3458, 3458, 3538, 3548, 3770
Zero-point energy: 9.786 eV
Entropy at 298.15 K (vibrations below 60 cm^-1 counted as 60): 658.7 J/(mol K)
Rotational constants (GHz): 0.418, 0.262, 0.226

C#CC[Si@@](CC)(c1c(C)ccnc1NN)[C@H](C=C)CO, C15H23N3OSi

43
C#CC[Si@@](CC)(c1c(C)ccnc1NN)[C@H](C=C)CO
H 2.187 2.498 0.607
H -1.652 1.703 1.476
C 1.294 1.518 -1.128
H -1.639 4.987 -1.149
H -0.010 2.298 1.693
H -1.798 1.093 -1.872
C -1.558 0.187 -1.302
N 2.033 -1.468 -1.050
H -1.115 -1.884 -1.715
H -1.344 -1.088 3.626
C -3.798 0.611 -0.233
C -1.016 -0.485 2.781
H -3.860 1.604 -0.658
H -0.169 0.018 -3.561
H 3.873 -2.103 -1.307
O -0.075 -0.774 -3.028
H 1.633 0.927 -1.976
C 1.797 -2.882 2.160
N 2.950 -2.377 -1.621
N 2.211 -2.629 0.917
H -2.721 -1.165 -0.014
H 1.357 -1.164 -1.734
C 0.547 -0.837 0.779
H -2.118 -1.109 -2.940
H -1.873 -0.322 2.131
C -2.747 -0.177 -0.467
C 1.587 -1.661 0.242
C 2.486 1.866 -0.231
C -1.103 3.205 0.149
H 2.791 -3.285 -1.194
H 0.855 2.435 -1.532
H 0.427 -2.492 3.754
C -1.388 4.143 -0.555
Si -0.086 0.663 -0.187
C -1.267 -0.957 -2.271
C 0.112 -1.182 2.066
H -0.699 0.482 3.171
C -0.763 2.035 0.946
H 2.329 -3.665 2.684
H 2.944 0.964 0.175
H 3.250 2.408 -0.787
C 0.748 -2.221 2.758
H -4.613 0.283 0.397

Harmonic vibrations (cm^-1): 23, 45, 50, 67, 74, 83, 95, 107, 122, 140, 153, 166, 177, 183, 191, 196, 206, 217, 237, 248, 262, 284, 290, 297, 329, 344, 350, 361, 381, 432, 466, 493, 507, 528, 542, 599, 610, 614, 619, 644, 662, 692, 728, 740, 769, 776, 794, 819, 826, 931, 932, 949, 963, 971, 983, 986, 992, 1009, 1023, 1032, 1040, 1048, 1059, 1074, 1096, 1127, 1153, 1158, 1174, 1199, 1208, 1236, 1266, 1269, 1273, 1284, 1320, 1326, 1346, 1361, 1375, 1405, 1411, 1420, 1420, 1444, 1458, 1466, 1482, 1501, 1504, 1511, 1515, 1520, 1553, 1601, 1621, 1679, 1713, 2159, 3004, 3023, 3031, 3037, 3047, 3050, 3083, 3097, 3109, 3120, 3121, 3126, 3127, 3136, 3141, 3166, 3198, 3234, 3458, 3461, 3531, 3540, 3836
Zero-point energy: 9.779 eV
Entropy at 298.15 K (vibrations below 60 cm^-1 counted as 60): 666.4 J/(mol K)
Rotational constants (GHz): 0.408, 0.263, 0.238